## Computed isomers (isolated molecules, 298.15 K)

### C8H12O3 (±0.9 kJ/mol)

isomer,enthalpy above the lowest of these (kJ/mol)
C=CO[C@@H](O)/C=C\CC(C)=O,0
C=CO[C@@H](O)/C=C/CC(C)=O,3

### C9H17NS (±0.9 kJ/mol)

isomer,enthalpy above the lowest of these (kJ/mol)
C1CC[C@@H]2CCNC[C@H]2SC1,0
C1CC[C@@H]2CCNC[C@@H]2SC1,10

### C10H19NO3S3 (±1.1 kJ/mol)

isomer,enthalpy above the lowest of these (kJ/mol)
CSCS(=O)(=O)[C@@]12CCCSCN[C@@H]1CCO2,2
CSCS(=O)(=O)[C@@]12CCCSCN[C@H]1CCO2,0

### C7H6 (±0.7 kJ/mol)

isomer,enthalpy above the lowest of these (kJ/mol)
C#C/C=C\C#CC,0
C#C/C=C/C#CC,0

### C12H14F4N2O4S2 (±1.4 kJ/mol)

isomer,enthalpy above the lowest of these (kJ/mol)
C[N@@]1[C@@H](F)[C@]1(OC(F)(F)F)S[C@@H](CCO)SCC(=O)c1cnco1,19
C[N@@]1[C@@H](F)[C@@]1(OC(F)(F)F)S[C@@H](CCO)SCC(=O)c1cnco1,18
C[N@@]1[C@@H](F)[C@@]1(OC(F)(F)F)S[C@H](CCO)SCC(=O)c1cnco1,9
C[N@@]1[C@H](F)[C@@]1(OC(F)(F)F)S[C@@H](CCO)SCC(=O)c1cnco1,0

### C10H12 (±0.8 kJ/mol)

isomer,enthalpy above the lowest of these (kJ/mol)
C#C/C=C(\CC=C)C1CC1,0
C#C/C=C(/CC=C)C1CC1,7

### C11H16BrF4NOS (±1.2 kJ/mol)

isomer,enthalpy above the lowest of these (kJ/mol)
CC(=O)N[C@@]1(S[C@@H](Br)C(F)(F)F)CCCCC[C@H]1F,2
CC(=O)N[C@@]1(S[C@@H](Br)C(F)(F)F)CCCCC[C@@H]1F,0
CC(=O)N[C@@]1(S[C@H](Br)C(F)(F)F)CCCCC[C@H]1F,9
CC(=O)N[C@@]1(S[C@H](Br)C(F)(F)F)CCCCC[C@@H]1F,1

### C10H13NO3S (±3 kJ/mol)

isomer,enthalpy above the lowest of these (kJ/mol)
CN(C)CC(=O)OC(=O)Cc1cccs1,0
C=Cc1cccc(S(=O)(=O)NCOC)c1,100